## Enthalpies of isomers, computed (isolated molecules, 298.15 K, ±1 kJ/mol)

### C7H10O3

isomer: relative enthalpy (kJ/mol)
- COC(=O)/C=C(\C)[C@@H]1CO1: 2.5
- COC(=O)/C=C(/C)[C@@H]1CO1: 0.0

### C14H20O2Si

- C[Si](C)(C)[C@@H](O)/C=C\C(=O)Cc1ccccc1: 3.7
- C[Si](C)(C)[C@@H](O)/C=C/C(=O)Cc1ccccc1: 0.0